# Bond strengths, calculated (isolated molecules, 298.15 K, machine-learned potential, ±2 kJ/mol)

## NC(=O)CC(=O)COS(=O)(=O)O

bond: radicals formed; bond dissociation enthalpy (kJ/mol)
- O-H: NC(=O)CC(=O)COS([O])(=O)=O + [H]; 496.6
- N-H: [NH]C(=O)CC(=O)COS(=O)(=O)O + [H]; 496.3
- C-N: [NH2] + O=[C]CC(=O)COS(=O)(=O)O; 441.4
- O-S: NC(=O)CC(=O)CO[S](=O)=O + [OH]; 418.8
- C-H: NC(=O)[CH]C(=O)COS(=O)(=O)O + [H]; 403.6
- C-C: NC(=O)C[C]=O + [CH2]OS(=O)(=O)O; 383.6
- C-H: NC(=O)CC(=O)[CH]OS(=O)(=O)O + [H]; 383.6
- O-S: NC(=O)CC(=O)C[O] + O=[S](=O)O; 381.5
- C-C: [CH2]C(N)=O + O=[C]COS(=O)(=O)O; 371.4
- C-O: [CH2]C(=O)CC(N)=O + [O]S(=O)(=O)O; 370.8
- C-C: N[C]=O + [CH2]C(=O)COS(=O)(=O)O; 356.6

## NC(=O)CC(=O)CS

- N-H: [NH]C(=O)CC(=O)CS + [H]; 480.0
- C-N: [NH2] + O=[C]CC(=O)CS; 420.3
- C-H: NC(=O)[CH]C(=O)CS + [H]; 380.5
- S-H: NC(=O)CC(=O)C[S] + [H]; 367.8
- C-H: NC(=O)CC(=O)[CH]S + [H]; 344.1
- C-C: N[C]=O + [CH2]C(=O)CS; 342.7
- C-C: [CH2]C(N)=O + O=[C]CS; 340.5
- C-C: NC(=O)C[C]=O + [CH2]S; 326.8
- C-S: [CH2]C(=O)CC(N)=O + [SH]; 283.3

## NC(=O)CC(=O)C[N+](=O)[O-]

- N-H: [NH]C(=O)CC(=O)C[N+](=O)[O-] + [H]; 474.7
- C-N: [NH2] + O=[C]CC(=O)C[N+](=O)[O-]; 421.8
- C-H: NC(=O)CC(=O)[CH][N+](=O)[O-] + [H]; 396.6
- C-H: NC(=O)[CH]C(=O)C[N+](=O)[O-] + [H]; 383.7
- C-C: [CH2]C(N)=O + O=[C]C[N+](=O)[O-]; 343.0
- C-C: N[C]=O + [CH2]C(=O)C[N+](=O)[O-]; 336.6
- C-C: NC(=O)C[C]=O + [CH2][N+](=O)[O-]; 336.1
- C-N: [CH2]C(=O)CC(N)=O + O=[N+][O-]; 208.7

## NC(=O)CC(=O)Cc1ccc(N)cc1

- N-H: [NH]C(=O)CC(=O)Cc1ccc(N)cc1 + [H]; 477.4
- C-H: NC(=O)CC(=O)Cc1c[c]c(N)cc1 + [H]; 474.3
- C-H: NC(=O)CC(=O)Cc1[c]cc(N)cc1 + [H]; 471.7
- C-N: NC(=O)CC(=O)Cc1cc[c]cc1 + [NH2]; 438.5
- C-N: [NH2] + Nc1ccc(CC(=O)C[C]=O)cc1; 420.0
- C-C: [CH2]C(=O)CC(N)=O + Nc1cc[c]cc1; 410.7
- N-H: [NH]c1ccc(CC(=O)CC(N)=O)cc1 + [H]; 382.7
- C-H: NC(=O)[CH]C(=O)Cc1ccc(N)cc1 + [H]; 381.0
- C-C: N[C]=O + [CH2]C(=O)Cc1ccc(N)cc1; 346.7
- C-C: [CH2]C(N)=O + Nc1ccc(C[C]=O)cc1; 343.9
- C-H: NC(=O)CC(=O)[CH]c1ccc(N)cc1 + [H]; 337.0
- C-C: NC(=O)C[C]=O + [CH2]c1ccc(N)cc1; 304.9

## NC(=O)CC(=O)Cc1ccccc1

- N-H: [NH]C(=O)CC(=O)Cc1ccccc1 + [H]; 478.9
- C-H: NC(=O)CC(=O)Cc1cc[c]cc1 + [H]; 473.3
- C-H: NC(=O)CC(=O)Cc1[c]cccc1 + [H]; 472.9
- C-H: NC(=O)CC(=O)Cc1c[c]ccc1 + [H]; 472.2
- C-N: [NH2] + O=[C]CC(=O)Cc1ccccc1; 419.7
- C-C: [CH2]C(=O)CC(N)=O + [c]1ccccc1; 404.9
- C-H: NC(=O)[CH]C(=O)Cc1ccccc1 + [H]; 381.3
- C-H: NC(=O)CC(=O)[CH]c1ccccc1 + [H]; 349.3
- C-C: N[C]=O + [CH2]C(=O)Cc1ccccc1; 345.4
- C-C: [CH2]C(N)=O + O=[C]Cc1ccccc1; 343.1
- C-C: NC(=O)C[C]=O + [CH2]c1ccccc1; 306.3

## NCC(=O)CC=O

- N-H: [NH]CC(=O)CC=O + [H]; 422.1
- C-H: NCC(=O)[CH]C=O + [H]; 378.3
- C-H: NCC(=O)C[C]=O + [H]; 373.8
- C-N: [NH2] + [CH2]C(=O)CC=O; 336.3
- C-C: [CH2]N + O=[C]CC=O; 326.2
- C-H: N[CH]C(=O)CC=O + [H]; 319.1
- C-C: [CH2]C(=O)CN + [CH]=O; 319.0
- C-C: NC[C]=O + [CH2]C=O; 313.3